## Geometry and vibrations of NC(=O)[C@@H]1CCC[C@@H](Br)c2nnncc21, C9H11BrN4O, calculated (gas phase, Å, at the energy minimum)

26
NC(=O)[C@@H]1CCC[C@@H](Br)c2nnncc21
N -1.1045 0.7909 -2.9665
C -1.0882 1.2868 -1.7038
O -1.3655 2.4414 -1.4477
C -0.6506 0.2955 -0.6336
C -1.3831 0.5752 0.6863
C -1.4508 -0.6350 1.6102
C -0.1252 -1.1274 2.1760
C 0.9295 -1.6110 1.1908
Br 0.2431 -3.0513 0.0392
C 1.5508 -0.5462 0.3391
N 2.8833 -0.4863 0.4572
N 3.5802 0.4306 -0.1882
N 2.9824 1.3240 -0.9499
C 1.6537 1.2864 -1.0896
C 0.8491 0.3436 -0.4703
H -1.3602 1.4024 -3.7202
H -0.8949 -0.1692 -3.1606
H -0.9132 -0.7133 -0.9642
H -0.9151 1.4263 1.1830
H -2.3994 0.8851 0.4440
H -2.0916 -0.3826 2.4562
H -1.9412 -1.4588 1.0873
H -0.3224 -1.9466 2.8679
H 0.3497 -0.3293 2.7558
H 1.7432 -2.0901 1.7256
H 1.2409 2.0589 -1.7242

Harmonic vibrations (cm^-1): 39, 55, 82, 98, 123, 149, 194, 218, 229, 257, 282, 325, 347, 393, 424, 430, 507, 548, 590, 612, 636, 666, 705, 733, 801, 818, 835, 855, 894, 929, 959, 969, 992, 1006, 1064, 1080, 1097, 1106, 1140, 1176, 1197, 1220, 1232, 1262, 1287, 1297, 1323, 1346, 1361, 1379, 1396, 1409, 1415, 1436, 1478, 1493, 1497, 1575, 1598, 1631, 1771, 3022, 3039, 3041, 3055, 3085, 3088, 3104, 3137, 3195, 3605, 3745
Zero-point energy: 127.3 kcal/mol
Entropy at 298.15 K (vibrations below 60 cm^-1 counted as 60): 491.6 J/(mol K)
Rotational constants (GHz): 0.586, 0.400, 0.315